Geometry (computed, gas phase, Å, at the energy minimum)

22
C9H11NO
C 2.796 0.124 3.287
H 1.628 1.114 0.493
N 2.073 -1.994 0.587
H -1.205 1.106 -2.822
H -1.361 -1.916 -2.268
H -3.060 -0.593 -1.023
O -0.093 0.509 1.434
H 3.120 -0.853 2.956
H 1.597 1.818 2.930
C 1.725 -0.933 0.886
H -1.817 -1.066 -3.818
C -0.412 0.309 -0.964
C -2.749 -0.212 -1.983
C -1.733 -1.021 -2.743
H 3.206 0.504 4.210
C -1.341 0.294 -2.120
H -1.883 0.613 0.528
C 1.309 0.427 1.285
C -0.839 0.479 0.287
H -3.521 0.291 -2.544
H 0.637 0.158 -1.186
C 1.923 0.844 2.589
SMILES: C=C[C@@H](C#N)O/C=C/C1CC1

19
C8H8N2O
C 2.065 -1.511 1.603
H 2.376 -2.460 1.163
C -3.093 1.745 -0.851
H -3.423 1.331 0.093
C 0.992 -0.875 0.760
O 0.230 0.978 -0.588
H -3.736 2.468 -1.330
H 0.102 -1.473 0.631
C -1.036 0.370 -0.761
C -1.941 1.377 -1.402
C -0.924 -0.838 -1.609
H 2.036 0.906 0.287
N -0.860 -1.780 -2.276
H -1.442 0.066 0.208
C 1.135 0.319 0.185
C 3.254 -0.674 1.759
N 4.183 0.004 1.872
H 1.682 -1.738 2.599
H -1.601 1.784 -2.344
SMILES: C=C[C@@H](C#N)O/C=C/CC#N

19
C8H8N2O
C 2.144 1.290 2.008
N 2.921 -1.794 0.511
H -2.320 -1.416 0.627
C 1.583 1.408 0.809
O 0.334 0.022 -0.743
H -0.089 -0.675 1.180
C 2.364 -0.846 0.155
H 1.038 2.300 0.528
C -2.286 -0.838 -1.526
H 2.136 0.762 -1.149
C 1.631 0.362 -0.270
H -1.550 -0.410 -2.204
N -4.422 0.681 -1.531
H 2.075 2.092 2.728
H -2.569 -1.815 -1.919
C -1.711 -0.971 -0.145
C -3.479 0.012 -1.537
C -0.489 -0.565 0.181
H 2.690 0.402 2.297
SMILES: C=C[C@@H](C#N)O/C=C\CC#N